# Reaction energies (computed, isolated molecules, 298.15 K, ±0.03 eV)

reaction: type, reaction enthalpy (eV), ΔG (eV)
NS(=O)(=O)C1CCC(B(O)O)S1 + ClCl (chlorine) ⇌ NS(=O)(=O)C1CCC(Cl)(B(O)O)S1 + Cl (hydrogen chloride): chlorination of a saturated carbon, -1.091, -1.071
NS(=O)(=O)C1CCC(B(O)O)S1 + ClCl (chlorine) ⇌ NS(=O)(=O)C1(Cl)CCC(B(O)O)S1 + Cl (hydrogen chloride): chlorination of a saturated carbon, -0.883, -0.883
NS(=O)(=O)C1CCC(B(O)O)S1 + OO (hydrogen peroxide) ⇌ NS(=O)(=O)C1CCC(B(O)O)S1=O + O (water): oxidation of the sulfur atom with hydrogen peroxide, -1.895, -1.887